## Conformers (calculated, isolated molecules, atoms numbered as in the SMILES, hydrogens last, machine-learned potential, ±0.4 kJ/mol)

### COC[C@H](O)C(=O)C[S@@](C)=O

conformer: shape, relative energy (kJ/mol)
- 1: C1-O2-C3-C4 -175°; O2-C3-C4-O5 65°; C3-C4-O5-H18 -68°; C3-C4-C6-O7 -44°; C4-C6-C8-S9 -81°; hydrogen bond O5-H···O11 1.83 Å, 0.00
- 2: C1-O2-C3-C4 -179°; O2-C3-C4-O5 71°; C3-C4-O5-H18 -174°; C3-C4-C6-O7 -76°; C4-C6-C8-S9 91°; hydrogen bond O5-H···O11 1.82 Å, 5.33
- 3: C1-O2-C3-C4 -96°; O2-C3-C4-O5 67°; C3-C4-O5-H18 -173°; C3-C4-C6-O7 -76°; C4-C6-C8-S9 91°; hydrogen bond O5-H···O11 1.82 Å, 8.31
- 4: C1-O2-C3-C4 82°; O2-C3-C4-O5 -71°; C3-C4-O5-H18 -61°; C3-C4-C6-O7 -48°; C4-C6-C8-S9 -83°; hydrogen bond O5-H···O11 1.86 Å, 9.10
- 5: C1-O2-C3-C4 177°; O2-C3-C4-O5 -68°; C3-C4-O5-H18 -60°; C3-C4-C6-O7 -45°; C4-C6-C8-S9 -85°; hydrogen bond O5-H···O11 1.90 Å, 9.16

### COC[C@H](O)C(=O)C[SiH3]

- 1: C1-O2-C3-C4 178°; O2-C3-C4-O5 -174°; C3-C4-O5-H16 -119°; C3-C4-C6-O7 115°; C4-C6-C8-Si9 92°; hydrogen bond O5-H···O7 1.96 Å, 0.00
- 2: C1-O2-C3-C4 176°; O2-C3-C4-O5 -168°; C3-C4-O5-H16 -114°; C3-C4-C6-O7 109°; C4-C6-C8-Si9 -90°; hydrogen bond O5-H···O7 1.97 Å, 4.59
- 3: C1-O2-C3-C4 176°; O2-C3-C4-O5 -56°; C3-C4-O5-H16 44°; C3-C4-C6-O7 -58°; C4-C6-C8-Si9 -87°; hydrogen bond O5-H···O2 2.20 Å, 8.95
- 4: C1-O2-C3-C4 -77°; O2-C3-C4-O5 83°; C3-C4-O5-H16 -130°; C3-C4-C6-O7 127°; C4-C6-C8-Si9 -75°; hydrogen bond O5-H···O7 1.96 Å, 9.44
- 5: C1-O2-C3-C4 -179°; O2-C3-C4-O5 55°; C3-C4-O5-H16 -36°; C3-C4-C6-O7 -56°; C4-C6-C8-Si9 83°; hydrogen bond O5-H···O2 2.15 Å, 9.60

### COC[C@H](O)C(=O)Cc1ccc(C#N)cc1

- 1: C1-O2-C3-C4 179°; O2-C3-C4-O5 -160°; C3-C4-O5-H23 -127°; C3-C4-C6-O7 123°; C4-C6-C8-C9 98°; hydrogen bond O5-H···O7 1.98 Å, 0.00
- 2: C1-O2-C3-C4 177°; O2-C3-C4-O5 -164°; C3-C4-O5-H23 -119°; C3-C4-C6-O7 115°; C4-C6-C8-C9 -71°; hydrogen bond O5-H···O7 1.97 Å, 1.02
- 3: C1-O2-C3-C4 -179°; O2-C3-C4-O5 55°; C3-C4-O5-H23 -39°; C3-C4-C6-O7 -54°; C4-C6-C8-C9 -77°; hydrogen bond O5-H···O2 2.17 Å, 1.34
- 4: C1-O2-C3-C4 -78°; O2-C3-C4-O5 82°; C3-C4-O5-H23 -129°; C3-C4-C6-O7 127°; C4-C6-C8-C9 -55°; hydrogen bond O5-H···O7 1.99 Å, 5.64

### COC[C@H](O)C(=O)Cc1ccc([N+](=O)[O-])cc1

- 1: C1-O2-C3-C4 176°; O2-C3-C4-O5 -166°; C3-C4-O5-H24 -120°; C3-C4-C6-O7 115°; C4-C6-C8-C9 -70°; hydrogen bond O5-H···O7 1.97 Å, 0.00
- 2: C1-O2-C3-C4 -180°; O2-C3-C4-O5 55°; C3-C4-O5-H24 -39°; C3-C4-C6-O7 -54°; C4-C6-C8-C9 -77°; hydrogen bond O5-H···O2 2.17 Å, 0.15
- 3: C1-O2-C3-C4 177°; O2-C3-C4-O5 -169°; C3-C4-O5-H24 -120°; C3-C4-C6-O7 115°; C4-C6-C8-C9 -166°; hydrogen bond O5-H···O7 1.97 Å, 4.82
- 4: C1-O2-C3-C4 -83°; O2-C3-C4-O5 80°; C3-C4-O5-H24 -130°; C3-C4-C6-O7 126°; C4-C6-C8-C9 -172°; hydrogen bond O5-H···O7 1.99 Å, 5.48